Calculated heats of reaction (isolated molecules, 298.15 K, ±0.7 kcal/mol)

reaction: type, ΔH (kcal/mol)
C=CCC(=NO)C(C)(C)C + C → C=CCC=NO + CC(C)(C)C: exchange of groups with methane, 5.4
C=CCC(=NO)C(C)(C)C + C=CC=C → CC(C)(C)C(CC1CC=CCC1)=NO: Diels-Alder reaction with 1,3-butadiene, -38.9
C=CCC(=NO)C(C)(C)C + BrBr → CC(C)(C)C(CC(Br)CBr)=NO: addition of bromine to the C=C bond, -28.5
C=CCC(=NO)C(C)(C)C + Cl → CC(C)(C)C(CCCCl)=NO: addition of hydrogen chloride to the C=C bond, -15.6
CC(=O)CC(C)(C)CO → CC(=O)CC(C)(C)C=O + [H][H]: loss of hydrogen from the alcohol, 18.3
CC(=O)CC(C)(C)CO + ClCl → CC(=O)CC(C)(CO)CCl + Cl: chlorination of a saturated carbon, -28.8
CC(=O)CC(C)(C)CO + NO → CC(CC(C)(C)CO)=NO + O: oxime formation, -11.1
CC(=O)CC(C)(C)CO + C → CC + CC(C)(CO)CC=O: exchange of groups with methane, 11.5
COC(=O)c1cncc(Cl)c1 + ClCl → COC(=O)c1cnc(Cl)c(Cl)c1 + Cl: chlorination of the aromatic ring, -28.7
COC(=O)c1cncc(Cl)c1 + O[N+](=O)[O-] → COC(=O)c1cnc([N+](=O)[O-])c(Cl)c1 + O: nitration of the aromatic ring with nitric acid, -22.6
COC(=O)c1cncc(Cl)c1 + C → COC=O + Cc1cncc(Cl)c1: exchange of groups with methane, 8.3
COC(=O)c1cncc(Cl)c1 + ClCl → COC(=O)c1cc(Cl)cnc1Cl + Cl: chlorination of the aromatic ring, -24.8
C=CC=CC=CC(F)(F)F + C=CC=C → C=CC=CC1CC=CCC1C(F)(F)F: Diels-Alder reaction with 1,3-butadiene, -36.4
C=CC=CC=CC(F)(F)F + BrBr → FC(F)(F)C=CC=CC(Br)CBr: addition of bromine to the C=C bond, -24.0
C=CC=CC=CC(F)(F)F + Br → C=CC(Br)CC=CC(F)(F)F: addition of hydrogen bromide to the C=C bond, -7.9
C=CC=CC=CC(F)(F)F + C=C → FC(F)(F)C=CC1C=CCCC1: Diels-Alder reaction with ethylene, -34.8
C=Cc1ccc(OC(C)=O)nn1 + Br → CC(=O)Oc1ccc(CCBr)nn1: addition of hydrogen bromide to the C=C bond, -16.0
C=Cc1ccc(OC(C)=O)nn1 + ClCl → C=Cc1nnc(OC(C)=O)cc1Cl + Cl: chlorination of the aromatic ring, -27.3
C=Cc1ccc(OC(C)=O)nn1 + O[N+](=O)[O-] → C=Cc1nnc(OC(C)=O)cc1[N+](=O)[O-] + O: nitration of the aromatic ring with nitric acid, -22.0
C=Cc1ccc(OC(C)=O)nn1 + BrBr → CC(=O)Oc1ccc(C(Br)CBr)nn1: addition of bromine to the C=C bond, -26.0
OC(F)C(O)CF → OC(F)C=CF + O: loss of water, 13.3
OC(F)C(O)CF + ClCl → OC(F)C(O)C(F)Cl + Cl: chlorination of a saturated carbon, -30.1
OC(F)C(O)CF + ClCl → OC(F)C(O)(Cl)CF + Cl: chlorination of a saturated carbon, -30.6
OC(F)C(O)CF + C → CC(O)F + OCCF: exchange of groups with methane, 4.5
O=CC=C=Cc1ccc(C(F)(F)F)cc1 + Br → O=CC=C(Br)Cc1ccc(C(F)(F)F)cc1: addition of hydrogen bromide to the C=C bond, -23.3
O=CC=C=Cc1ccc(C(F)(F)F)cc1 + Cl → O=CC(Cl)C=Cc1ccc(C(F)(F)F)cc1: addition of hydrogen chloride to the C=C bond, -19.5
O=CC=C=Cc1ccc(C(F)(F)F)cc1 + C=CC=C → O=CC1CC=CCC1=Cc1ccc(C(F)(F)F)cc1: Diels-Alder reaction with 1,3-butadiene, -47.5
O=CC=C=Cc1ccc(C(F)(F)F)cc1 + O[N+](=O)[O-] → O=CC=C=Cc1ccc(C(F)(F)F)cc1[N+](=O)[O-] + O: nitration of the aromatic ring with nitric acid, -24.3